# Conformers, computed (isolated molecules, atoms numbered as in the SMILES, hydrogens last, ±0.1 kcal/mol)

## COC(=O)[C@@H]1COCCC[C@@H]1CN(C(N)=O)[C@H]1CCC[C@@H]1C(N)=O

| conformer | shape | energy above the lowest (kcal/mol) |
| --- | --- | --- |
| 1 | C1-O2-C3-O4 -2°; O2-C3-C5-C6 176°; C10-C11-C12-N13 -168°; C11-C12-N13-C14 137°; C12-N13-C14-N15 -30°; hydrogen bond N15-H···O7 2.05 Å | 0.00 |
| 2 | C1-O2-C3-O4 -1°; O2-C3-C5-C6 23°; C10-C11-C12-N13 163°; C11-C12-N13-C14 124°; C12-N13-C14-N15 -14°; hydrogen bond N15-H···O4 1.94 Å | 0.39 |
| 3 | C1-O2-C3-O4 1°; O2-C3-C5-C6 -24°; C10-C11-C12-N13 64°; C11-C12-N13-C14 69°; C12-N13-C14-N15 2°; hydrogen bond N15-H···O4 2.10 Å; hydrogen bond N23-H···O16 1.91 Å | 1.01 |
| 4 | C1-O2-C3-O4 2°; O2-C3-C5-C6 106°; C10-C11-C12-N13 75°; C11-C12-N13-C14 -100°; C12-N13-C14-N15 -175°; hydrogen bond N15-H···O24 2.00 Å | 1.84 |
| 5 | C1-O2-C3-O4 4°; O2-C3-C5-C6 -155°; C10-C11-C12-N13 76°; C11-C12-N13-C14 -97°; C12-N13-C14-N15 -14° | 2.88 |

## O=C[C@@]12NCC[C@@]1(C(=O)Nc1cccc3ccccc13)CNCN2

| conformer | shape | energy above the lowest (kcal/mol) |
| --- | --- | --- |
| 1 | O1-C2-C3-N4 -119°; C6-C7-C8-O9 48°; C7-C8-N10-C11 -176°; C8-N10-C11-C12 -5°; C2 on C3 axial; N4 on C3 equatorial; C6 on C7 equatorial; C8 on C7 axial; hydrogen bond N10-H···N24 1.89 Å | 0.00 |
| 2 | O1-C2-C3-N4 115°; C6-C7-C8-O9 50°; C7-C8-N10-C11 179°; C8-N10-C11-C12 9°; C2 on C3 axial; N4 on C3 equatorial; C6 on C7 equatorial; C8 on C7 axial; hydrogen bond N10-H···N24 1.86 Å | 0.39 |
| 3 | O1-C2-C3-N4 10°; C6-C7-C8-O9 93°; C7-C8-N10-C11 179°; C8-N10-C11-C12 -27°; hydrogen bond N10-H···N4 1.90 Å | 0.91 |
| 4 | O1-C2-C3-N4 -2°; C6-C7-C8-O9 87°; C7-C8-N10-C11 176°; C8-N10-C11-C12 12°; C2 on C3 axial; N4 on C3 equatorial; C6 on C7 equatorial; C8 on C7 axial; hydrogen bond N10-H···N4 1.89 Å | 1.84 |
| 5 | O1-C2-C3-N4 -103°; C6-C7-C8-O9 -105°; C7-C8-N10-C11 -179°; C8-N10-C11-C12 15°; C2 on C3 axial; N4 on C3 equatorial; C6 on C7 equatorial; C8 on C7 axial; hydrogen bond N24-H···O9 2.16 Å | 1.97 |

## O=C[C@@]12NCC[C@]1(C(=O)Nc1cccc3ccccc13)CNCN2

| conformer | shape | energy above the lowest (kcal/mol) |
| --- | --- | --- |
| 1 | O1-C2-C3-N4 110°; C6-C7-C8-O9 -114°; C7-C8-N10-C11 -175°; C8-N10-C11-C12 -2°; C2 on C3 axial; N4 on C3 equatorial; C6 on C7 axial; C8 on C7 equatorial; hydrogen bond N10-H···N4 1.94 Å | 0.00 |
| 2 | O1-C2-C3-N4 6°; C6-C7-C8-O9 26°; C7-C8-N10-C11 -168°; C8-N10-C11-C12 116°; C2 on C3 equatorial; N4 on C3 axial; C6 on C7 equatorial; C8 on C7 axial; hydrogen bond N10-H···N22 1.97 Å | 0.77 |
| 3 | O1-C2-C3-N4 -147°; C6-C7-C8-O9 -102°; C7-C8-N10-C11 -177°; C8-N10-C11-C12 0°; C2 on C3 axial; N4 on C3 equatorial; C6 on C7 axial; C8 on C7 equatorial; hydrogen bond N10-H···N4 1.96 Å | 1.39 |
| 4 | O1-C2-C3-N4 6°; C6-C7-C8-O9 -106°; C7-C8-N10-C11 -175°; C8-N10-C11-C12 18°; C2 on C3 axial; N4 on C3 equatorial; C6 on C7 axial; C8 on C7 equatorial; hydrogen bond N10-H···N4 1.97 Å | 2.04 |

## c1onnc1CCC[C@@]12CCCCC[C@H]1CC2

| conformer | shape | energy above the lowest (kcal/mol) |
| --- | --- | --- |
| 1 | N4-C5-C6-C7 63°; C5-C6-C7-C8 62°; C6-C7-C8-C9 175°; C7-C8-C9-C10 56° | 0.00 |
| 2 | N4-C5-C6-C7 -60°; C5-C6-C7-C8 -66°; C6-C7-C8-C9 166°; C7-C8-C9-C10 58° | 0.16 |
| 3 | N4-C5-C6-C7 68°; C5-C6-C7-C8 -178°; C6-C7-C8-C9 175°; C7-C8-C9-C10 58° | 0.61 |
| 4 | N4-C5-C6-C7 164°; C5-C6-C7-C8 -69°; C6-C7-C8-C9 170°; C7-C8-C9-C10 58° | 1.01 |
| 5 | N4-C5-C6-C7 -145°; C5-C6-C7-C8 65°; C6-C7-C8-C9 173°; C7-C8-C9-C10 58° | 1.11 |

## COC(=O)/C(O)=C/C(=O)CCCO

| conformer | shape | energy above the lowest (kcal/mol) |
| --- | --- | --- |
| 1 | C1-O2-C3-O4 0°; O2-C3-C5-O6 1°; C3-C5-O6-H17 180°; C5-C7-C8-O9 0°; C7-C8-C10-C11 169°; hydrogen bond O6-H···O9 1.70 Å; hydrogen bond O13-H···O9 1.88 Å | 0.00 |
| 2 | C1-O2-C3-O4 0°; O2-C3-C5-O6 0°; C3-C5-O6-H17 180°; C5-C7-C8-O9 0°; C7-C8-C10-C11 -180°; hydrogen bond O6-H···O9 1.68 Å | 0.07 |
| 3 | C1-O2-C3-O4 0°; O2-C3-C5-O6 1°; C3-C5-O6-H17 180°; C5-C7-C8-O9 0°; C7-C8-C10-C11 173°; hydrogen bond O6-H···O9 1.69 Å | 0.66 |
| 4 | C1-O2-C3-O4 0°; O2-C3-C5-O6 -178°; C3-C5-O6-H17 -180°; C5-C7-C8-O9 0°; C7-C8-C10-C11 175°; hydrogen bond O6-H···O9 1.69 Å | 0.87 |
| 5 | C1-O2-C3-O4 0°; O2-C3-C5-O6 -179°; C3-C5-O6-H17 180°; C5-C7-C8-O9 1°; C7-C8-C10-C11 -165°; hydrogen bond O6-H···O9 1.70 Å; hydrogen bond O13-H···O9 1.88 Å | 0.92 |

## COC(=O)/C(O)=C\C(=O)CCCO

| conformer | shape | energy above the lowest (kcal/mol) |
| --- | --- | --- |
| 1 | C1-O2-C3-O4 0°; O2-C3-C5-O6 180°; C3-C5-O6-H17 1°; C5-C7-C8-O9 -103°; C7-C8-C10-C11 -178°; hydrogen bond O6-H···O4 2.03 Å | 0.00 |
| 2 | C1-O2-C3-O4 -5°; O2-C3-C5-O6 164°; C3-C5-O6-H17 5°; C5-C7-C8-O9 -54°; C7-C8-C10-C11 -101°; hydrogen bond O6-H···O4 2.02 Å; hydrogen bond O13-H···O9 1.95 Å | 0.57 |
| 3 | C1-O2-C3-O4 2°; O2-C3-C5-O6 -178°; C3-C5-O6-H17 -1°; C5-C7-C8-O9 95°; C7-C8-C10-C11 -177°; hydrogen bond O6-H···O4 2.04 Å | 2.45 |
| 4 | C1-O2-C3-O4 -1°; O2-C3-C5-O6 175°; C3-C5-O6-H17 1°; C5-C7-C8-O9 113°; C7-C8-C10-C11 160°; hydrogen bond O6-H···O4 2.04 Å | 2.90 |